Bond dissociation enthalpy by substituent, computed (isolated molecules, 298.15 K, from a machine-learned potential, ±2 kJ/mol)

substituent	molecule	product	bond dissociation enthalpy (kJ/mol)
isopropenyl	C=C(C)CPc1ccc(N)cc1	[CH2]C(=C)C + Nc1ccc([PH])cc1	229
ethynyl	C#CCPc1ccc(N)cc1	C#C[CH2] + Nc1ccc([PH])cc1	236
4-methylphenyl	Cc1ccc(CPc2ccc(N)cc2)cc1	[CH2]c1ccc(C)cc1 + Nc1ccc([PH])cc1	238
4-cyanophenyl	N#Cc1ccc(CPc2ccc(N)cc2)cc1	[CH2]c1ccc(C#N)cc1 + Nc1ccc([PH])cc1	240
amino	NCPc1ccc(N)cc1	[CH2]N + Nc1ccc([PH])cc1	248
acetyl	CC(=O)CPc1ccc(N)cc1	[CH2]C(C)=O + Nc1ccc([PH])cc1	266
H	CPc1ccc(N)cc1	[CH3] + Nc1ccc([PH])cc1	283

substituent	molecule	product	bond dissociation enthalpy (kJ/mol)
ethyl	CC#CCOC(=O)OCCC	[CH2]C#CC + CCCOC([O])=O	313
methyl	CC#CCOC(=O)OCC	[CH2]C#CC + CCOC([O])=O	313
2-oxopropyl	CC#CCOC(=O)OCCC(C)=O	[CH2]C#CC + CC(=O)CCOC([O])=O	313
phenyl	CC#CCOC(=O)OCc1ccccc1	[CH2]C#CC + [O]C(=O)OCc1ccccc1	314
H	CC#CCOC(=O)OC	[CH2]C#CC + COC([O])=O	314
propargyl	C#CCCOC(=O)OCC#CC	C#CCCOC([O])=O + [CH2]C#CC	316
formyl	CC#CCOC(=O)OCC=O	[CH2]C#CC + [O]C(=O)OCC=O	320

substituent	molecule	product	bond dissociation enthalpy (kJ/mol)
cyclopropyl	CSC1CCN(C2CC2)CC1	CSC1[CH]CN(C2CC2)CC1 + [H]	415
dimethylamino	CSC1CCN(N(C)C)CC1	CSC1[CH]CN(N(C)C)CC1 + [H]	415
fluoro	CSC1CCN(F)CC1	CSC1[CH]CN(F)CC1 + [H]	416
cyano	CSC1CCN(C#N)CC1	CSC1[CH]CN(C#N)CC1 + [H]	417
methoxy	CON1CCC(SC)CC1	CON1C[CH]C(SC)CC1 + [H]	421
mercapto	CSC1CCN(S)CC1	CSC1[CH]CN(S)CC1 + [H]	421
methylthio	CSC1CCN(SC)CC1	CSC1[CH]CN(SC)CC1 + [H]	421
carbamoyl	CSC1CCN(C(N)=O)CC1	CSC1[CH]CN(C(N)=O)CC1 + [H]	423